Computed conformers (isolated molecules, atoms numbered as in the SMILES, hydrogens last, from a machine-learned potential, ±0.4 kJ/mol)

**C#CCNC(=O)[C@H](N)C#N**

conformer	shape	relative energy (kJ/mol)
1	C2-C3-N4-C5 -162°; C3-N4-C5-O6 2°; N4-C5-C7-N8 -16°; C5-C7-N8-H16 -79°	0.00
2	C2-C3-N4-C5 165°; C3-N4-C5-O6 2°; N4-C5-C7-N8 -18°; C5-C7-N8-H16 -81°	0.25
3	C2-C3-N4-C5 105°; C3-N4-C5-O6 6°; N4-C5-C7-N8 -16°; C5-C7-N8-H16 -81°	0.61
4	C2-C3-N4-C5 -147°; C3-N4-C5-O6 0°; N4-C5-C7-N8 149°; C5-C7-N8-H16 45°	1.82
5	C2-C3-N4-C5 173°; C3-N4-C5-O6 -3°; N4-C5-C7-N8 20°; C5-C7-N8-H16 -160°	3.61

**C#CCNC(=O)[C@H](N)C(=O)O**

conformer	shape	relative energy (kJ/mol)
1	C2-C3-N4-C5 -120°; C3-N4-C5-O6 -4°; N4-C5-C7-N8 -3°; C5-C7-N8-H17 -127°; C5-C7-C9-O10 139°; hydrogen bond N4-H···N8 2.12 Å; hydrogen bond N8-H···O10 2.13 Å; hydrogen bond O11-H···O6 1.75 Å	0.00
2	C2-C3-N4-C5 -103°; C3-N4-C5-O6 -5°; N4-C5-C7-N8 -3°; C5-C7-N8-H17 -128°; C5-C7-C9-O10 139°; hydrogen bond N4-H···N8 2.13 Å; hydrogen bond N8-H···O10 2.13 Å; hydrogen bond O11-H···O6 1.75 Å	0.31
3	C2-C3-N4-C5 -165°; C3-N4-C5-O6 4°; N4-C5-C7-N8 172°; C5-C7-N8-H17 123°; C5-C7-C9-O10 -61°; hydrogen bond N4-H···O10 2.06 Å; hydrogen bond N8-H···O6 2.07 Å; hydrogen bond O11-H···N8 1.86 Å	1.10
4	C2-C3-N4-C5 178°; C3-N4-C5-O6 -1°; N4-C5-C7-N8 -20°; C5-C7-N8-H17 -86°; C5-C7-C9-O10 91°	19.11

**C#CCNC(=O)[C@H](N)[C@H]1CO1**

conformer	shape	relative energy (kJ/mol)
1	C2-C3-N4-C5 -113°; C3-N4-C5-O6 -7°; N4-C5-C7-N8 13°; C5-C7-N8-H17 -159°; C5-C7-C9-C10 90°; hydrogen bond N8-H···O11 2.24 Å	0.00
2	C2-C3-N4-C5 156°; C3-N4-C5-O6 -1°; N4-C5-C7-N8 13°; C5-C7-N8-H17 -159°; C5-C7-C9-C10 91°; hydrogen bond N8-H···O11 2.25 Å	0.31
3	C2-C3-N4-C5 -159°; C3-N4-C5-O6 -2°; N4-C5-C7-N8 15°; C5-C7-N8-H17 83°; C5-C7-C9-C10 91°; hydrogen bond N8-H···O11 2.26 Å	0.61
4	C2-C3-N4-C5 -155°; C3-N4-C5-O6 0°; N4-C5-C7-N8 167°; C5-C7-N8-H17 140°; C5-C7-C9-C10 -140°; hydrogen bond N4-H···O11 2.07 Å; hydrogen bond N8-H···O6 2.12 Å	4.50